Enthalpies of isomers, computed (isolated molecules, 298.15 K, ±0.9 kJ/mol):

**C9H12O3**

isomer                    relative enthalpy (kJ/mol)
C=C/C(O)=C\C(=O)CCC(C)=O  42
C=C/C(O)=C/C(=O)CCC(C)=O  0

**C7H10O2Si**

isomer                             relative enthalpy (kJ/mol)
O=C(O)[C@H]1C=C[C@@H]([SiH3])C=C1  0
O=C(O)[C@H]1C=C[C@H]([SiH3])C=C1   0

**C9H18N2**

isomer                     relative enthalpy (kJ/mol)
C1CC[C@@H]2NCC[C@@H]2CNC1  1
C1CC[C@@H]2NCC[C@H]2CNC1   0

**C5H8N2O**

isomer                   relative enthalpy (kJ/mol)
N#C[C@@H]1C[C@@H](N)CO1  1
N#C[C@@H]1C[C@H](N)CO1   0